**Isomers (calculated, gas phase, 298.15 K)**

**C9H17FN2O2 (±1 kJ/mol)**

| isomer | enthalpy above the lowest of these (kJ/mol) |
| --- | --- |
| COC(=O)CN(C)[C@@]1(F)C[C@H]1N(C)C | 9 |
| COC(=O)CN(C)[C@@]1(F)C[C@@H]1N(C)C | 0 |

**C10H18N2O3S2 (±1.1 kJ/mol)**

| isomer | enthalpy above the lowest of these (kJ/mol) |
| --- | --- |
| NC(=O)[C@@H]1[C@H](C[C@@H]2CCCSC2)[C@@H]1S(N)(=O)=O | 21 |
| NC(=O)[C@@H]1[C@@H](C[C@@H]2CCCSC2)[C@@H]1S(N)(=O)=O | 3 |
| NC(=O)[C@@H]1[C@@H](C[C@@H]2CCCSC2)[C@H]1S(N)(=O)=O | 3 |
| NC(=O)[C@@H]1[C@@H](C[C@H]2CCCSC2)[C@@H]1S(N)(=O)=O | 0 |

**C9H15BrO (±2 kJ/mol)**

| isomer | enthalpy above the lowest of these (kJ/mol) |
| --- | --- |
| C=C[C@@H](OC/C=C\Br)C(C)C | 194 |
| C=C(CO/C=C\Br)C(C)(C)C | 189 |
| CC(=O)[C@@H](Br)CCC1CCC1 | 109 |
| CC[C@@H]1CC[C@H](Br)C[C@H]1C=O | 23 |
| CC(C)[C@@H]1C[C@@H](Br)CCC1=O | 0 |

**C12H20N4O3 (±1.2 kJ/mol)**

| isomer | enthalpy above the lowest of these (kJ/mol) |
| --- | --- |
| CC(C)(C)[C@@H]1[C@H](C=O)[C@@H](CO)C[C@@H]1Oc1nn[nH]n1 | 17 |
| CC(C)(C)[C@@H]1[C@@H](C=O)[C@H](CO)C[C@@H]1Oc1nn[nH]n1 | 8 |
| CC(C)(C)[C@@H]1[C@@H](C=O)[C@@H](CO)C[C@H]1Oc1nn[nH]n1 | 4 |
| CC(C)(C)[C@@H]1[C@@H](C=O)[C@H](CO)C[C@H]1Oc1nn[nH]n1 | 0 |